## Reaction enthalpies from bond strengths (computed, gas phase, 298.15 K, bond dissociation enthalpies in kcal/mol, ±0.5 kcal/mol)

CCN1CCOCC1 + ClCl (chlorine) -> ClCCN1CCOCC1 + Cl (hydrogen chloride): ΔH -27.9 kcal/mol
  broken: C-H in CCN1CCOCC1 101.1, Cl-Cl in ClCl (chlorine) 57.8
  formed: C-Cl in ClCCN1CCOCC1 83.8, H-Cl in Cl (hydrogen chloride) 103.0